# Geometry, computed (gas phase, Å, at the energy minimum)

21
C5H11O4P
H 2.4931 0.5581 -0.4390
C -0.9753 -0.8983 1.2997
H -0.1856 -1.5867 1.6070
H 0.8658 -1.5579 -0.5718
H 0.9378 2.0244 1.8300
O 0.5142 0.6160 -3.1106
H -0.1278 -1.5535 -2.0171
O 0.0227 1.7250 -0.8476
C -1.2055 -1.0270 -0.2094
C 0.7572 0.9576 1.6318
H -1.8870 -0.2426 -0.5432
H -0.8389 0.5569 2.8942
C 0.0600 -1.0286 -1.0797
H 0.5140 1.5150 -3.4520
P 0.6750 0.6023 -1.5320
C -0.6554 0.5001 1.8148
H -1.7142 -1.9766 -0.3788
H -1.8881 -1.2274 1.7979
O 2.2511 0.5580 -1.3779
H -1.2954 1.2551 1.3562
O 1.6825 0.2299 1.3276

Structure: O=CCCCCP(=O)(O)O

16
C5H8FNO
C -1.3851 1.2163 -1.1683
H 3.4545 0.0023 0.9895
H 2.0009 0.7747 1.8282
H -0.4386 -1.8445 1.2224
O -0.2440 0.5183 -1.1538
C 2.3897 0.1810 1.0114
H -1.7225 -1.2459 0.1370
H -2.9455 1.9119 -0.4080
H 1.9763 -0.9001 -0.7465
H -0.1859 0.5457 0.9158
C -0.6538 -1.4102 0.2465
C 1.5855 -0.3107 0.0724
C 0.1058 -0.1100 0.0948
N -2.1547 1.3255 -0.1675
H -1.5318 1.6592 -2.1498
F -0.2508 -2.3137 -0.7242

Structure: C=C[C@H](CF)OC=N